Computed isomers (gas phase, 298.15 K):

C8H12O3S (±0.5 kcal/mol):

isomer: enthalpy above the lowest of these (kcal/mol)
- C#C[C@H]1CCCO[C@H]1S(C)(=O)=O: 62.9
- CC(C)c1cocc1S(C)(=O)=O: 29.4
- CC(C)c1ccc(S(C)(=O)=O)o1: 29.1
- COC(=O)[C@]12CCC[C@H]1SCO2: 10.4
- O=C(O)[C@H]1CC[C@@H]2CSCO[C@@H]21: 0.0

C4H5FO (±0.3 kcal/mol):

- O=C=CCCF: 7.5
- CC(=C=O)CF: 7.0
- O=C/C=C/CF: 6.1
- CC(=O)/C=C/F: 0.0

C8H12O (±0.19 kcal/mol):

- C(=C/[C@H]1CO1)/C1CCC1: 2.6
- C(=C\[C@H]1CO1)/C1CCC1: 0.0

C9H13N (±0.5 kcal/mol):

- CCc1ccc(C2CC2)[nH]1: 24.9
- Cc1ccc(C2CCC2)[nH]1: 22.5
- C=Cc1ccc(C(C)C)[nH]1: 14.2
- C=C(C)c1ccc(CC)[nH]1: 12.4
- CCCNc1ccccc1: 5.2
- CCc1cccc(NC)c1: 4.4
- CCc1cccc(CN)c1: 2.9
- CC(C)(C)c1cccnc1: 2.8
- CCNc1cccc(C)c1: 2.6
- CCc1cccnc1CC: 1.2
- Cc1ncccc1C(C)C: 0.6
- CC(C)(C)c1ccccn1: 0.0

C6H11ClO3S (±0.2 kcal/mol):

- CS(=O)(=O)CC[C@H](Cl)[C@@H]1CO1: 0.3
- CS(=O)(=O)CC[C@H](Cl)[C@H]1CO1: 0.0

C8H13NO3 (±0.2 kcal/mol):

- CC(=O)CC[C@H](O)[C@@H](O)CC#N: 0.4
- CC(=O)CC[C@H](O)[C@H](O)CC#N: 0.0

C12H14O3 (±0.2 kcal/mol):

- C=C[C@H](CO)O/C=C/Oc1ccccc1: 1.1
- C=C[C@H](CO)O/C=C\Oc1ccccc1: 0.0

C16H22N4 (±0.9 kcal/mol):

- C#CC[C@H](C)[C@@]1(C(C)C)Nc2nnc(C)nc2[C@H]1C=C: 38.2
- c1cc(/N=N/[C@]23CCC[C@H]2[C@@H]2NCC[C@H]2CC3)ccn1: 0.0